# Enthalpies of isomers, computed (isolated molecules, 298.15 K, ±1 kJ/mol)

## C10H16N4O

{"isomer": "CCO[C@@H]1Cc2nc(C)nnc2[C@@H]1NC", "delta_h_relative_to_the_lowest_isomer_listed_kj_per_mol": 0.0}
{"isomer": "CCO[C@@H]1Cc2nc(C)nnc2[C@H]1NC", "delta_h_relative_to_the_lowest_isomer_listed_kj_per_mol": 3.5}

## C8H9ClN2O4S

{"isomer": "CC(=O)Nc1csc([C@@H](Cl)[C@@H](O)C(=O)O)n1", "delta_h_relative_to_the_lowest_isomer_listed_kj_per_mol": 3.0}
{"isomer": "CC(=O)Nc1csc([C@@H](Cl)[C@H](O)C(=O)O)n1", "delta_h_relative_to_the_lowest_isomer_listed_kj_per_mol": 0.0}

## C11H13NO2

{"isomer": "CC(=O)O[C@@H]1N[C@@H]1c1ccc(C)cc1", "delta_h_relative_to_the_lowest_isomer_listed_kj_per_mol": 0.0}
{"isomer": "CC(=O)O[C@@H]1N[C@H]1c1ccc(C)cc1", "delta_h_relative_to_the_lowest_isomer_listed_kj_per_mol": 3.9}